**Calculated enthalpies of isomers (gas phase, 298.15 K)**

**C4H6ClNO (±0.17 kcal/mol)**

isomer	relative enthalpy (kcal/mol)
C=CC/C(Cl)=N\O	2.3
C=CC/C(Cl)=N/O	0.0

**C8H10O4 (±0.2 kcal/mol)**

isomer	relative enthalpy (kcal/mol)
C=CO[C@H](/C=C\C=O)CC(=O)O	2.2
C=CO[C@H](/C=C/C=O)CC(=O)O	0.0

**C12H16N4OS (±0.3 kcal/mol)**

isomer	relative enthalpy (kcal/mol)
O=C(N[C@H]1CCSC1)[C@@H]1CCCc2ncnnc21	1.4
O=C(N[C@H]1CCSC1)[C@H]1CCCc2ncnnc21	0.0

**C5H10N6O (±0.5 kcal/mol)**

isomer	relative enthalpy (kcal/mol)
CN(CNO)c1cc(N)nnn1	47.5
CN(C)CNC(=O)c1nn[nH]n1	5.5
CN(C)CC(=O)Nc1nnn[nH]1	0.0

**C15H18O3 (±0.3 kcal/mol)**

isomer	relative enthalpy (kcal/mol)
COC(=O)[C@H]1C[C@H](Cc2ccccc2)CCC1=O	0.9
COC(=O)[C@H]1C[C@@H](Cc2ccccc2)CCC1=O	0.0

**C16H18F3NO2S (±1 kcal/mol)**

isomer	relative enthalpy (kcal/mol)
O/N=C/c1ccc(SC2CCCCC2)c(/C=C\OC(F)(F)F)c1	34.9
C[C@H](Oc1cccc(S)c1CCCc1cc[nH]c1)OC(F)(F)F	0.0

**C16H20N4O2S (±0.3 kcal/mol)**

isomer	relative enthalpy (kcal/mol)
O=S(=O)(Nc1ccc2ccccc2c1)[C@]12CNCC[C@@H]1CNN2	0.7
O=S(=O)(Nc1ccc2ccccc2c1)[C@]12CNCC[C@H]1CNN2	0.0

**C5H10NO2P (±0.19 kcal/mol)**

isomer	relative enthalpy (kcal/mol)
CC(=O)N[P@H]C[C@@H]1CO1	0.4
CC(=O)N[P@H]C[C@H]1CO1	0.0